# Bonds broken and formed (computed, gas phase, 298.15 K, bond dissociation enthalpies in kJ/mol, ±2 kJ/mol)

CCc1ccc2nc(C(C)=O)[nH]c2c1 + hydrogen chloride, Cl → CC(=O)c1nc2ccc(CCl)cc2[nH]1 + methane, C
Broken: C-C in CCc1ccc2nc(C(C)=O)[nH]c2c1 321.0, Cl-H in hydrogen chloride, Cl 431.1
Formed: C-Cl in CC(=O)c1nc2ccc(CCl)cc2[nH]1 295.7, C-H in methane, C 438.0
ΔH = 752.1 - 733.7 = 18.4 kJ/mol

CP(C)CC(O)C(O)CCl + ammonia, N → NCCl + CP(C)CC(O)CO
Broken: C-C in CP(C)CC(O)C(O)CCl 357.0, N-H in ammonia, N 448.6
Formed: C-N in NCCl 372.5, C-H in CP(C)CC(O)CO 397.4
ΔH = 805.6 - 769.9 = 35.7 kJ/mol

CC(=O)CC=CC(C)(C)C + hydrogen, [H][H] → CC(C)(C)C=CCC=O + methane, C
Broken: C-C in CC(=O)CC=CC(C)(C)C 351.9, H-H in hydrogen, [H][H] 435.4
Formed: C-H in CC(C)(C)C=CCC=O 371.5, C-H in methane, C 438.0
ΔH = 787.3 - 809.5 = -22.2 kJ/mol

C=CCNC(=O)NCC=C + chloromethane, CCl → propene, C=CC + C=CCNC(=O)NCCl
Broken: C-C in C=CCNC(=O)NCC=C 395.9, C-Cl in chloromethane, CCl 349.7
Formed: C-C in propene, C=CC 423.0, C-Cl in C=CCNC(=O)NCCl 334.9
ΔH = 745.6 - 757.9 = -12.3 kJ/mol